# Interaction energies (computed, gas phase, molecules kept rigid in the shapes that they have in contact, zero with the same shapes far apart, ±0.1 kcal/mol)

## naphthalene (c1ccc2ccccc2c1) and ethylene glycol (OCCO), C···C

distance (Å)  energy (kcal/mol)
3.06          -2.9
3.26          -5.2
3.46          -5.7
3.66          -5.4
3.86          -4.8
4.16          -3.8
4.46          -2.9
4.96          -1.9
5.46          -1.2
6.46          -0.6
7.46          -0.3
9.46          -0.1

## carbon dioxide (O=C=O) and bromine (BrBr), O···Br

distance (Å)  energy (kcal/mol)
2.62          -0.1
2.82          -1.3
3.02          -1.6
3.22          -1.5
3.42          -1.3
3.72          -0.9
4.02          -0.6
4.52          -0.4
5.02          -0.2
6.02          -0.1
7.02          0.0
9.02          0.0